**Geometry (computed, isolated molecules, Å, at the energy minimum)**

29
C9H5ClN8O4S2
Cl -1.63 2.14 -3.39
S -0.94 0.94 4.30
C -1.22 0.12 -0.21
N 0.23 0.62 -2.43
C 1.31 -0.70 1.71
H 1.70 -1.54 2.27
H 3.83 -2.46 -2.63
N -5.17 1.63 1.33
C 2.12 -0.71 -1.70
O 2.28 -1.12 -2.95
N -0.04 -0.27 3.73
S -4.00 1.52 0.13
N -0.64 2.00 3.07
O -1.95 -0.17 0.89
C 3.59 -1.61 -3.25
H 4.32 -0.82 -3.09
H 2.12 -0.13 1.26
O 2.97 -0.74 -0.84
C 0.06 -0.45 -0.29
C 0.47 0.15 2.59
O 0.52 -1.30 0.66
C 0.74 -0.17 -1.46
N 0.15 1.43 2.21
N -3.71 0.22 2.26
C -3.12 0.45 1.12
H 3.55 -1.89 -4.30
N -1.73 0.89 -1.13
N -4.87 0.91 2.35
C -0.96 1.11 -2.20
SMILES: COC(=O)c1nc(Cl)nc(Oc2nnns2)c1OCc1nnsn1

26
C10H7ClN4O4
N 0.93 1.54 2.25
C 1.67 2.23 -1.24
N -0.38 -0.44 2.47
H 2.60 2.82 -2.95
O -2.08 -2.24 1.20
H 3.08 3.65 -1.57
C -0.41 -0.58 1.17
O -0.39 -0.94 -2.96
C 0.88 1.23 -1.88
C -0.91 -1.92 0.69
H 2.20 3.09 0.66
C 0.90 1.40 0.90
C 0.15 0.36 -1.13
C 0.26 0.66 2.93
O -1.88 -0.68 -1.40
H -1.89 -4.30 1.02
C 1.65 2.32 0.13
N 2.36 3.12 -2.03
O -0.25 -2.60 -0.06
Cl 0.20 0.86 4.64
H 0.82 1.18 -2.96
C 0.16 0.37 0.28
H -2.74 -3.49 -0.32
C -2.59 -3.51 0.76
N -0.77 -0.51 -1.89
H -3.53 -3.64 1.28
SMILES: COC(=O)c1nc(Cl)nc2cc(N)cc([N+](=O)[O-])c12

45
C17H21F3N2O2
H -1.75 3.19 0.01
C -2.36 2.38 -0.36
H 2.78 0.48 -0.61
H -2.45 -3.75 -1.99
C -0.28 1.00 -0.55
H 3.38 -2.29 2.07
H 4.01 -2.08 -0.90
C -2.62 0.16 -1.16
H 1.69 1.74 1.05
H 0.18 1.99 -0.68
C -4.43 3.83 -0.15
C 1.45 0.67 1.12
C -3.73 2.55 -0.49
H 3.16 -3.41 -0.10
H 3.71 -0.31 3.42
C 3.34 -2.33 -0.08
H -2.87 -3.39 -3.69
C 3.28 0.25 2.58
H 3.62 1.29 2.68
C -4.45 1.46 -0.96
F -3.59 4.66 0.52
H 1.32 -1.92 0.52
H -0.25 -0.43 0.86
H 1.60 -1.52 -1.16
H 1.28 0.85 3.29
C 2.06 -1.51 -0.17
C 3.93 -1.85 1.24
C -2.27 -3.09 -2.84
H 1.39 -0.80 2.69
N -3.95 0.31 -1.30
F -4.79 4.47 -1.29
H 4.60 0.17 0.85
H -5.32 3.69 0.45
F -5.77 1.59 -1.08
O -2.71 -1.76 -2.52
C 1.76 0.22 2.55
C 2.49 -0.10 0.27
N 0.04 0.54 0.79
H 0.12 0.36 -1.34
C -1.77 1.16 -0.71
H 4.98 -2.11 1.37
O -1.20 -1.74 -0.86
C -2.09 -1.21 -1.48
H -1.22 -3.08 -3.08
C 3.71 -0.33 1.22
SMILES: COC(=O)c1nc(F)c(C(F)F)cc1CN[C@H]1CC[C@H]2CCC[C@H]21

28
C10H12N2O4
H 1.66 0.15 -4.26
H -0.30 4.85 0.01
N -0.16 -0.68 -0.21
C -0.62 1.47 1.48
H 0.07 -2.14 3.47
H -0.97 0.01 3.00
H 3.01 1.16 -3.67
H -1.68 -2.03 3.27
H -0.67 -4.17 0.92
C 1.94 1.03 -3.68
C 0.26 0.67 -2.12
H -0.56 -3.03 -0.43
C -0.17 3.04 -0.43
C -0.78 -2.49 2.88
H -0.86 -3.56 2.99
O 1.57 0.84 -2.30
H 1.43 1.90 -4.08
O -0.56 0.56 -2.99
C -0.07 0.57 -0.65
C -0.72 0.19 1.96
O -0.40 4.02 0.49
H 0.87 -3.37 0.54
H -0.79 2.31 2.14
N -0.61 -2.18 1.47
C -0.49 -0.89 1.07
O 0.10 3.30 -1.58
C -0.22 -3.25 0.57
C -0.29 1.70 0.14
SMILES: COC(=O)c1nc(N(C)C)ccc1C(=O)O

22
C6H6N8O2
H -1.74 0.98 -0.08
H 3.11 -1.20 1.00
C -2.44 2.40 1.43
O 1.01 -2.12 -2.30
H 0.61 -3.04 -4.05
C 0.49 0.34 0.97
N 2.21 -0.80 0.79
C 1.88 -1.99 -1.31
C 1.43 -1.04 -0.28
N -4.13 3.65 1.78
H 1.56 -4.03 -2.91
N -2.27 3.07 2.58
O 2.94 -2.56 -1.22
N 0.32 -0.33 -0.20
H 2.34 -2.70 -3.78
N -3.34 3.84 2.79
C 1.42 -3.04 -3.33
N -0.41 1.25 1.52
N -3.60 2.75 0.91
C -1.49 1.46 0.87
N 1.63 0.08 1.61
H -1.50 3.03 3.22
SMILES: COC(=O)c1nc(/N=C/c2nnn[nH]2)n[nH]1